Torsional energies, computed (isolated molecules, the rest relaxed at each angle, atoms numbered as in the SMILES, hydrogens last, ±0.4 kJ/mol)

C#C/C=N/OC(C)=O:

| N4-O5-C6-C7 angle (degrees) | relative energy (kJ/mol) |
| --- | --- |
| -150 | 8 |
| -120 | 27 |
| -90 | 34 |
| -60 | 22 |
| -30 | 6 |
| 0 | 0 |
| 30 | 6 |
| 60 | 22 |
| 90 | 34 |
| 120 | 27 |
| 150 | 8 |
| 180 | 2 |

FC/N=C/c1ccc(F)cc1:

| F1-C2-N3-C4 angle (degrees) | relative energy (kJ/mol) |
| --- | --- |
| -150 | 14 |
| -120 | 13 |
| -90 | 17 |
| -60 | 18 |
| -30 | 7 |
| 0 | 0 |
| 30 | 7 |
| 60 | 18 |
| 90 | 17 |
| 120 | 13 |
| 150 | 14 |
| 180 | 16 |

O=Cc1cc[nH]n1:

| O1-C2-C3-C4 angle (degrees) | relative energy (kJ/mol) |
| --- | --- |
| -150 | 20 |
| -120 | 31 |
| -90 | 37 |
| -60 | 24 |
| -30 | 7 |
| 0 | 0 |
| 30 | 7 |
| 60 | 24 |
| 90 | 37 |
| 120 | 31 |
| 150 | 20 |
| 180 | 15 |

BCOC:

| B1-C2-O3-C4 angle (degrees) | relative energy (kJ/mol) |
| --- | --- |
| -150 | 5 |
| -120 | 13 |
| -90 | 8 |
| -60 | 7 |
| -30 | 13 |
| 0 | 16 |
| 30 | 13 |
| 60 | 7 |
| 90 | 8 |
| 120 | 13 |
| 150 | 5 |
| 180 | 0 |

c1cncc(-c2ccco2)c1:

| C4-C5-C6-C7 angle (degrees) | relative energy (kJ/mol) |
| --- | --- |
| -150 | 3 |
| -120 | 11 |
| -90 | 17 |
| -60 | 10 |
| -30 | 2 |
| 0 | 0 |
| 30 | 2 |
| 60 | 10 |
| 90 | 17 |
| 120 | 11 |
| 150 | 3 |
| 180 | 1 |